Bond strengths of O=C(C[N+](=O)[O-])NCBr (computed, gas phase, 298.15 K, ±0.5 kcal/mol)

bond,radicals formed,bond dissociation enthalpy (kcal/mol)
C-C,O=[C]NCBr + [CH2][N+](=O)[O-],86.2
C-N,O=[C]C[N+](=O)[O-] + [NH]CBr,98.9
C-N,[NH]C(=O)C[N+](=O)[O-] + [CH2]Br,98.1
C-Br,[CH2]NC(=O)C[N+](=O)[O-] + [Br],63.6
C-H,O=C([CH][N+](=O)[O-])NCBr + [H],96.1
N-H,O=C(C[N+](=O)[O-])[N]CBr + [H],112.2
C-H,O=C(C[N+](=O)[O-])N[CH]Br + [H],96.3
C-N,[CH2]C(=O)NCBr + O=[N+][O-],54.0